# Geometry (computed, isolated molecules, Å, at the energy minimum)

## CSc1csc(S(C)(=O)=O)n1, C5H7NO2S3

18
C5H7NO2S3
N -0.305 0.169 -0.056
O 3.431 0.418 0.446
C 0.900 0.618 0.155
S 1.030 2.247 0.660
H -3.992 -0.620 -1.416
H -2.513 0.015 -2.169
S -2.936 0.883 0.039
H -2.404 -1.256 -0.927
C -2.946 -0.374 -1.253
H 2.902 -2.400 0.869
S 2.352 -0.367 -0.074
H 1.987 -1.376 2.017
O 2.375 -0.843 -1.419
C 2.051 -1.734 0.994
H 1.131 -2.217 0.678
C -1.214 1.170 0.167
C -0.667 2.372 0.545
H -1.183 3.296 0.741

Rotational constants (GHz): 1.379, 0.473, 0.386

## CSc1csc(SC)n1, C5H7NS3

16
C5H7NS3
H -2.816 0.124 -0.504
H 1.738 -0.099 3.540
S 1.767 -1.833 -1.389
H 0.382 -1.174 -3.318
H -3.109 1.843 -0.848
S -1.228 1.093 -2.041
C -2.349 1.097 -0.629
H -1.808 1.374 0.271
N 0.387 -0.042 -0.159
S 2.121 -1.244 1.536
C 1.310 0.004 2.546
H 1.508 0.995 2.150
C 1.322 -0.928 0.021
C 0.574 -0.972 -2.279
C -0.040 -0.062 -1.472
H 0.240 -0.175 2.576

Rotational constants (GHz): 1.592, 0.694, 0.497